## Electron affinities of radicals, calculated (gas phase, 298.15 K, ±0.5 kcal/mol)

| radical | anion | electron affinity (kcal/mol) |
| --- | --- | --- |
| C=C(C)COC([O])=O | C=C(C)COC(=O)[O-] | 86.8 |
| C=CC([O])c1cccs1 | C=CC([O-])c1cccs1 | 57.3 |
| O=C[C]1CNC(=O)C1 | O=C[C-]1CNC(=O)C1 | 47.4 |
| O=CC1C[N]C(=O)C1 | O=CC1C[N-]C(=O)C1 | 70.0 |
| O=CC1[CH]C(=O)NC1 | O=CC1[CH-]C(=O)NC1 | 46.9 |